Reaction enthalpies from bond strengths (calculated, gas phase, 298.15 K, bond dissociation enthalpies in kJ/mol, from a machine-learned potential, ±2 kJ/mol)

Cc1ccc([N+](=O)[O-])s1 + water (O) → methanol (CO) + 2-nitrothiophene (O=[N+]([O-])c1cccs1); broken C-C in Cc1ccc([N+](=O)[O-])s1 456.1, O-H in water (O) 496.4; formed C-O in methanol (CO) 384.1, C-H in 2-nitrothiophene (O=[N+]([O-])c1cccs1) 492.4; ΔH 952.5 - 876.5 = 76.0 kJ/mol

CN(C)CC#CCC=O + chlorine (ClCl) → CN(CCl)CC#CCC=O + hydrogen chloride (Cl); broken C-H in CN(C)CC#CCC=O 391.2, Cl-Cl in chlorine (ClCl) 242.0; formed C-Cl in CN(CCl)CC#CCC=O 342.5, H-Cl in hydrogen chloride (Cl) 431.1; ΔH 633.2 - 773.6 = -140.4 kJ/mol